# Calculated vibrations (isolated molecules, harmonic)

## C=C(C)CC(O)(O)c1ccc(C#N)cc1, C12H13NO2

Frequencies (harmonic, cm-1): 36, 48, 52, 110, 131, 137, 188, 196, 236, 255, 312, 315, 364, 407, 410, 428, 435, 482, 495, 503, 546, 557, 567, 602, 653, 707, 741, 774, 818, 841, 862, 870, 924, 928, 951, 986, 1000, 1006, 1029, 1041, 1073, 1102, 1105, 1131, 1194, 1217, 1224, 1253, 1302, 1316, 1332, 1346, 1359, 1414, 1429, 1440, 1452, 1477, 1490, 1508, 1545, 1612, 1660, 1693, 2281, 3037, 3059, 3108, 3115, 3138, 3139, 3199, 3204, 3213, 3226, 3229, 3739, 3808
Zero-point energy: 141.7 kcal/mol
Entropy at 298.15 K (vibrations below 60 cm^-1 counted as 60): 498.5 J/(mol K)
Rotational constants (GHz): 1.786, 0.272, 0.259

## FC(F)(F)c1ccnc(Br)c1, C6H3BrF3N

Frequencies (harmonic, cm-1): 7, 115, 124, 168, 255, 308, 325, 351, 425, 446, 521, 589, 652, 669, 728, 747, 822, 863, 909, 994, 1002, 1104, 1111, 1150, 1194, 1212, 1267, 1304, 1357, 1406, 1503, 1606, 1645, 3194, 3226, 3230
Zero-point energy: 52.2 kcal/mol
Entropy at 298.15 K (vibrations below 60 cm^-1 counted as 60): 408.0 J/(mol K)
Rotational constants (GHz): 1.727, 0.383, 0.332

## C[Si](C)(C)NC[C@@]12CCN[C@@H]1CC[C@H](B(O)O)CC2, C13H29BN2O2Si

Frequencies (harmonic, cm-1): 18, 23, 29, 49, 70, 78, 117, 134, 139, 149, 158, 160, 172, 177, 196, 214, 220, 238, 255, 284, 302, 311, 319, 344, 376, 397, 417, 445, 456, 476, 535, 538, 562, 582, 606, 619, 655, 671, 680, 688, 700, 728, 755, 761, 765, 793, 808, 834, 853, 858, 861, 890, 893, 916, 922, 936, 954, 972, 1002, 1021, 1024, 1036, 1053, 1069, 1095, 1110, 1124, 1139, 1153, 1168, 1175, 1188, 1226, 1230, 1256, 1267, 1281, 1286, 1288, 1289, 1294, 1312, 1322, 1334, 1350, 1357, 1366, 1373, 1384, 1390, 1391, 1398, 1405, 1428, 1437, 1456, 1458, 1461, 1469, 1470, 1477, 1480, 1486, 1492, 1494, 1502, 1504, 1521, 1528, 2996, 2998, 3006, 3012, 3020, 3022, 3025, 3025, 3027, 3030, 3036, 3037, 3039, 3054, 3057, 3070, 3080, 3100, 3101, 3104, 3106, 3106, 3108, 3113, 3116, 3501, 3584, 3853, 3882
Zero-point energy: 266.0 kcal/mol
Entropy at 298.15 K (vibrations below 60 cm^-1 counted as 60): 650.5 J/(mol K)
Rotational constants (GHz): 0.452, 0.209, 0.160